Enthalpies of isomers of C8H9NO2 (calculated, gas phase, 298.15 K, machine-learned potential, ±0.2 kcal/mol)

isomer: enthalpy above the lowest of these (kcal/mol)
C#CCCC(=O)/N=C/[C@H]1CO1: 0.0
C#CCCC(=O)/N=C\[C@H]1CO1: 0.5